**Bonds broken and formed, computed (isolated molecules, 298.15 K, bond dissociation enthalpies in kJ/mol, ±2 kJ/mol)**

OCCC1C=CC=C1 + CCl → C + OCC(Cl)C1C=CC=C1: ΔH -31.1 kJ/mol
  broken: H-C in OCCC1C=CC=C1 419.2, C-Cl in CCl 349.7
  formed: H-C in C 438.0, C-Cl in OCC(Cl)C1C=CC=C1 362.0